Computed bonds broken and formed (gas phase, 298.15 K, bond dissociation enthalpies in kJ/mol, machine-learned potential, ±3 kJ/mol)

C=C(COC=CC(F)F)c1ccco1 + Br (hydrogen bromide) -> FC(F)C=COCBr + C=Cc1ccco1 (2-vinylfuran); broken C-C in C=C(COC=CC(F)F)c1ccco1 392.1, Br-H in Br (hydrogen bromide) 364.7; formed C-Br in FC(F)C=COCBr 285.8, C-H in C=Cc1ccco1 (2-vinylfuran) 438.2; ΔH 756.8 - 724.0 = 32.8 kJ/mol